Geometry and vibrations (computed, isolated molecules, Å, at the energy minimum)

O=C(Nc1ccccc1)N[C@H]1CN[C@@H]2Cc3nccnc3C[C@@H]2C1, C18H21N5O:

Frequencies (harmonic, cm-1): 16, 19, 30, 48, 55, 84, 98, 128, 160, 185, 223, 256, 261, 287, 297, 321, 347, 356, 412, 417, 427, 429, 445, 450, 496, 510, 511, 534, 556, 575, 608, 622, 625, 685, 699, 703, 745, 762, 763, 773, 777, 800, 840, 842, 857, 876, 885, 907, 913, 919, 944, 958, 980, 981, 988, 1002, 1015, 1025, 1034, 1049, 1069, 1081, 1090, 1112, 1113, 1135, 1141, 1164, 1172, 1184, 1189, 1196, 1200, 1220, 1230, 1241, 1260, 1263, 1273, 1292, 1300, 1318, 1334, 1337, 1354, 1359, 1362, 1374, 1385, 1392, 1416, 1420, 1445, 1470, 1474, 1477, 1490, 1495, 1500, 1516, 1521, 1538, 1570, 1587, 1614, 1645, 1654, 1759, 2996, 3023, 3027, 3031, 3046, 3048, 3087, 3088, 3091, 3096, 3097, 3161, 3175, 3185, 3192, 3194, 3210, 3253, 3531, 3599, 3632
Zero-point energy: 237.3 kcal/mol
Entropy at 298.15 K (vibrations below 60 cm^-1 counted as 60): 601.0 J/(mol K)
Rotational constants (GHz): 0.640, 0.092, 0.086

45
O=C(Nc1ccccc1)N[C@H]1CN[C@@H]2Cc3nccnc3C[C@@H]2C1 C18H21N5O
O 2.225 -1.520 -0.440
C 1.441 -1.684 0.476
N 1.812 -1.914 1.787
C 3.112 -2.096 2.283
C 4.260 -1.701 1.594
C 5.506 -1.897 2.181
C 5.631 -2.473 3.439
C 4.484 -2.860 4.122
C 3.235 -2.675 3.549
N 0.083 -1.682 0.297
C -0.482 -1.291 -0.983
C -1.956 -1.663 -0.961
N -2.633 -0.850 0.050
C -2.586 0.591 -0.229
C -3.318 0.990 -1.514
C -3.005 2.377 -1.996
N -3.826 2.895 -2.916
C -3.524 4.107 -3.375
C -2.407 4.801 -2.927
N -1.589 4.296 -2.008
C -1.886 3.081 -1.536
C -0.997 2.533 -0.456
C -1.120 1.028 -0.244
C -0.328 0.209 -1.261
H 1.080 -2.211 2.408
H 4.170 -1.260 0.616
H 6.390 -1.591 1.639
H 6.606 -2.620 3.880
H 4.557 -3.311 5.102
H 2.344 -2.983 4.083
H -0.523 -1.534 1.089
H 0.033 -1.859 -1.756
H -2.362 -1.539 -1.971
H -2.068 -2.711 -0.685
H -3.592 -1.153 0.153
H -3.076 1.090 0.612
H -3.065 0.303 -2.325
H -4.397 0.908 -1.375
H -4.185 4.532 -4.118
H -2.168 5.782 -3.315
H 0.033 2.805 -0.688
H -1.251 3.055 0.471
H -0.713 0.803 0.745
H -0.675 0.418 -2.277
H 0.729 0.473 -1.221

O=C(Nc1ccccc1)N[C@H]1CNCN1, C10H14N4O:

Frequencies (harmonic, cm-1): 32, 38, 63, 81, 105, 129, 201, 219, 254, 310, 346, 400, 414, 515, 516, 578, 618, 631, 700, 702, 736, 751, 766, 788, 799, 837, 850, 878, 887, 919, 921, 955, 963, 978, 983, 1004, 1015, 1035, 1053, 1072, 1097, 1111, 1128, 1169, 1172, 1198, 1241, 1275, 1287, 1296, 1315, 1337, 1342, 1358, 1378, 1409, 1446, 1467, 1483, 1492, 1507, 1536, 1538, 1607, 1654, 1655, 1770, 3037, 3053, 3059, 3113, 3118, 3167, 3185, 3193, 3209, 3251, 3451, 3536, 3544, 3595
Zero-point energy: 154.1 kcal/mol
Entropy at 298.15 K (vibrations below 60 cm^-1 counted as 60): 479.5 J/(mol K)
Rotational constants (GHz): 1.507, 0.299, 0.259

29
O=C(Nc1ccccc1)N[C@H]1CNCN1 C10H14N4O
O 2.479 0.696 -0.451
C 1.295 0.695 -0.171
N 0.495 -0.405 -0.080
C 0.858 -1.747 -0.262
C -0.175 -2.688 -0.193
C 0.092 -4.039 -0.344
C 1.394 -4.475 -0.566
C 2.417 -3.538 -0.635
C 2.166 -2.177 -0.487
N 0.617 1.897 0.056
C -0.495 2.039 0.983
C -0.965 3.495 0.960
N -1.790 3.579 -0.242
C -2.408 2.258 -0.382
N -1.669 1.313 0.494
H -0.493 -0.199 0.024
H -1.189 -2.350 -0.017
H -0.720 -4.751 -0.287
H 1.605 -5.528 -0.684
H 3.433 -3.863 -0.810
H 2.961 -1.455 -0.550
H 1.298 2.639 0.115
H -0.246 1.674 1.982
H -0.160 4.226 0.928
H -1.572 3.686 1.846
H -1.174 3.721 -1.031
H -2.360 1.941 -1.421
H -3.451 2.277 -0.070
H -2.244 1.083 1.294

O=C(Nc1ccccc1)N[C@H]1COc2[nH]cnc21, C12H12N4O2:

Frequencies (harmonic, cm-1): 22, 27, 40, 69, 80, 119, 131, 218, 237, 245, 289, 328, 351, 369, 413, 461, 470, 491, 504, 514, 608, 626, 649, 657, 703, 715, 732, 763, 765, 778, 779, 841, 843, 861, 906, 916, 950, 967, 982, 1004, 1015, 1042, 1049, 1062, 1065, 1112, 1135, 1156, 1172, 1200, 1210, 1242, 1249, 1269, 1277, 1340, 1357, 1359, 1369, 1380, 1412, 1470, 1482, 1499, 1507, 1536, 1566, 1578, 1646, 1655, 1685, 1756, 3070, 3101, 3163, 3181, 3186, 3195, 3210, 3256, 3269, 3609, 3635, 3684
Zero-point energy: 148.4 kcal/mol
Entropy at 298.15 K (vibrations below 60 cm^-1 counted as 60): 518.4 J/(mol K)
Rotational constants (GHz): 1.476, 0.160, 0.151

30
O=C(Nc1ccccc1)N[C@H]1COc2[nH]cnc21 C12H12N4O2
O 0.980 0.093 1.300
C 0.410 0.069 0.224
N 0.749 0.842 -0.862
C 1.770 1.801 -0.953
C 1.810 2.573 -2.117
C 2.801 3.525 -2.298
C 3.769 3.722 -1.318
C 3.725 2.955 -0.162
C 2.737 1.994 0.034
N -0.684 -0.738 0.007
C -0.948 -1.778 0.995
C -1.596 -1.216 2.299
O -3.037 -1.542 2.310
C -3.130 -2.437 1.317
N -4.155 -3.184 0.835
C -3.617 -3.853 -0.255
N -2.354 -3.561 -0.461
C -2.051 -2.673 0.548
H 0.127 0.806 -1.650
H 1.060 2.423 -2.884
H 2.816 4.111 -3.206
H 4.543 4.463 -1.456
H 4.470 3.097 0.608
H 2.707 1.404 0.934
H -0.922 -0.982 -0.940
H -0.016 -2.282 1.250
H -1.162 -1.694 3.174
H -1.505 -0.139 2.371
H -5.090 -3.260 1.190
H -4.207 -4.539 -0.836

O=C(Nc1ccccc1)N[C@H]1N[C@H]2CCC[C@@H]2O1, C13H17N3O2:

Frequencies (harmonic, cm-1): 23, 31, 44, 85, 100, 113, 137, 188, 248, 254, 304, 329, 354, 386, 414, 468, 480, 515, 553, 607, 621, 624, 627, 660, 682, 703, 745, 764, 765, 788, 804, 848, 859, 880, 883, 904, 918, 933, 964, 972, 982, 986, 1004, 1009, 1011, 1024, 1053, 1090, 1108, 1149, 1166, 1172, 1177, 1182, 1196, 1198, 1213, 1262, 1265, 1270, 1285, 1294, 1312, 1331, 1340, 1354, 1358, 1374, 1408, 1427, 1434, 1445, 1483, 1494, 1495, 1510, 1525, 1536, 1607, 1654, 1655, 1780, 2958, 2994, 3033, 3061, 3071, 3080, 3113, 3126, 3139, 3161, 3184, 3193, 3208, 3249, 3459, 3544, 3608
Zero-point energy: 186.4 kcal/mol
Entropy at 298.15 K (vibrations below 60 cm^-1 counted as 60): 514.8 J/(mol K)
Rotational constants (GHz): 0.634, 0.295, 0.228

35
O=C(Nc1ccccc1)N[C@H]1N[C@H]2CCC[C@@H]2O1 C13H17N3O2
O -0.146 -0.015 3.605
C -0.241 -0.511 2.501
N -0.843 0.053 1.417
C -1.361 1.348 1.299
C -1.975 1.667 0.084
C -2.498 2.932 -0.131
C -2.417 3.901 0.865
C -1.808 3.580 2.072
C -1.279 2.314 2.303
N 0.245 -1.808 2.260
C 0.849 -2.226 1.035
N -0.109 -2.215 -0.095
C 0.762 -2.001 -1.240
C 0.365 -1.398 -2.569
C 1.735 -0.782 -3.021
C 2.666 -0.729 -1.762
C 1.639 -0.924 -0.673
O 1.955 -1.405 0.622
H -0.924 -0.561 0.615
H -2.043 0.911 -0.690
H -2.972 3.160 -1.076
H -2.824 4.888 0.701
H -1.741 4.323 2.855
H -0.815 2.068 3.243
H 0.741 -2.123 3.078
H 1.251 -3.225 1.223
H -0.618 -3.089 -0.111
H 1.395 -2.881 -1.428
H -0.384 -0.618 -2.424
H -0.022 -2.114 -3.290
H 1.584 0.212 -3.434
H 2.190 -1.386 -3.803
H 3.382 -1.550 -1.762
H 3.212 0.208 -1.690
H 1.050 -0.003 -0.579

O=C(Nc1ccccc1)N[C@H]1N[C@@H]2CCC[C@H]2O1, C13H17N3O2:

Frequencies (harmonic, cm-1): 28, 33, 52, 67, 90, 129, 148, 178, 210, 256, 298, 322, 349, 393, 410, 414, 515, 532, 542, 598, 613, 624, 636, 694, 700, 723, 728, 762, 766, 772, 786, 848, 856, 881, 891, 918, 931, 935, 959, 983, 987, 993, 1003, 1012, 1022, 1030, 1054, 1073, 1110, 1149, 1165, 1172, 1181, 1189, 1190, 1199, 1223, 1257, 1272, 1278, 1291, 1301, 1313, 1326, 1332, 1342, 1359, 1374, 1394, 1408, 1424, 1446, 1470, 1483, 1495, 1510, 1525, 1537, 1600, 1652, 1655, 1775, 2964, 3046, 3047, 3059, 3071, 3080, 3115, 3128, 3139, 3166, 3185, 3194, 3209, 3252, 3480, 3499, 3608
Zero-point energy: 186.4 kcal/mol
Entropy at 298.15 K (vibrations below 60 cm^-1 counted as 60): 518.9 J/(mol K)
Rotational constants (GHz): 1.080, 0.187, 0.166

35
O=C(Nc1ccccc1)N[C@H]1N[C@@H]2CCC[C@H]2O1 C13H17N3O2
O 2.876 -0.706 -1.352
C 1.787 -0.589 -0.826
N 1.544 -0.577 0.520
C 2.484 -0.693 1.556
C 3.812 -1.073 1.357
C 4.658 -1.183 2.456
C 4.209 -0.922 3.745
C 2.884 -0.543 3.935
C 2.028 -0.429 2.850
N 0.629 -0.410 -1.585
C -0.648 -0.961 -1.195
N -1.246 -0.173 -0.108
C -1.979 0.821 -0.891
C -3.170 1.644 -0.460
C -3.808 1.972 -1.857
C -3.135 1.036 -2.919
C -2.552 -0.012 -2.003
O -1.477 -0.866 -2.364
H 0.613 -0.274 0.778
H 4.168 -1.266 0.360
H 5.686 -1.477 2.294
H 4.878 -1.012 4.588
H 2.514 -0.333 4.929
H 0.997 -0.132 3.000
H 0.820 -0.547 -2.566
H -0.571 -2.007 -0.887
H -1.912 -0.769 0.375
H -1.227 1.482 -1.331
H -2.913 2.540 0.098
H -3.856 1.050 0.146
H -3.652 3.016 -2.118
H -4.883 1.808 -1.827
H -3.848 0.656 -3.646
H -2.338 1.554 -3.451
H -3.372 -0.625 -1.602

O=C(Nc1ccccc1)N[C@H]1Nc2ccc(F)cc2CCO1, C16H16FN3O2:

Frequencies (harmonic, cm-1): 24, 25, 32, 74, 80, 85, 115, 162, 176, 209, 239, 252, 289, 320, 339, 356, 383, 410, 414, 432, 464, 480, 509, 518, 522, 560, 579, 584, 622, 625, 662, 682, 704, 713, 731, 751, 765, 780, 804, 837, 847, 855, 890, 899, 905, 918, 941, 951, 974, 983, 1000, 1004, 1016, 1038, 1054, 1082, 1087, 1110, 1124, 1147, 1172, 1176, 1178, 1199, 1220, 1264, 1268, 1283, 1285, 1300, 1316, 1328, 1345, 1358, 1369, 1379, 1406, 1413, 1455, 1468, 1470, 1482, 1501, 1512, 1537, 1547, 1607, 1650, 1655, 1658, 1668, 1777, 2984, 3002, 3034, 3092, 3116, 3165, 3177, 3185, 3194, 3199, 3209, 3220, 3255, 3538, 3545, 3619
Zero-point energy: 191.4 kcal/mol
Entropy at 298.15 K (vibrations below 60 cm^-1 counted as 60): 570.9 J/(mol K)
Rotational constants (GHz): 0.572, 0.132, 0.123

38
O=C(Nc1ccccc1)N[C@H]1Nc2ccc(F)cc2CCO1 C16H16FN3O2
O -2.066 0.088 -3.205
C -1.317 0.144 -2.250
N -1.694 0.289 -0.950
C -3.000 0.316 -0.437
C -3.121 0.332 0.955
C -4.372 0.372 1.552
C -5.521 0.395 0.768
C -5.396 0.378 -0.615
C -4.148 0.340 -1.230
N 0.073 0.129 -2.459
C 1.026 -0.346 -1.504
N 1.121 0.636 -0.423
C 2.317 0.653 0.338
C 3.071 1.824 0.404
C 4.230 1.892 1.166
C 4.628 0.758 1.845
F 5.755 0.793 2.576
C 3.899 -0.415 1.799
C 2.722 -0.479 1.056
C 1.895 -1.733 1.064
C 1.618 -2.318 -0.313
O 0.626 -1.604 -1.031
H -0.948 0.291 -0.268
H -2.228 0.313 1.567
H -4.446 0.385 2.630
H -6.497 0.426 1.230
H -6.280 0.395 -1.236
H -4.056 0.326 -2.302
H 0.253 -0.174 -3.402
H 1.992 -0.450 -2.015
H 0.956 1.547 -0.829
H 2.748 2.695 -0.152
H 4.820 2.794 1.222
H 4.242 -1.273 2.360
H 0.931 -1.538 1.541
H 2.407 -2.488 1.661
H 2.541 -2.367 -0.901
H 1.217 -3.324 -0.212